# Calculated enthalpies of isomers (isolated molecules, 298.15 K)

## C14H20O (±0.2 kcal/mol)

isomer	relative enthalpy (kcal/mol)
COC[C@H]1CC[C@@H](Cc2ccccc2)C1	0.0
COC[C@H]1CC[C@H](Cc2ccccc2)C1	0.0

## C8H17N3O2 (±0.2 kcal/mol)

isomer	relative enthalpy (kcal/mol)
CC(=O)N(CO)[C@H]1C[C@@H](CN)CN1	0.3
CC(=O)N(CO)[C@H]1C[C@H](CN)CN1	0.0

## C15H25ClN2OP2S2 (±0.3 kcal/mol)

isomer	relative enthalpy (kcal/mol)
C#CO/N=C/[C@]1(SCP(C)C)NC[C@@H]2CC[C@@](Cl)(P(C)C)[C@H]2S1	4.1
C#CO/N=C/[C@]1(SCP(C)C)NC[C@@H]2CC[C@@](Cl)(P(C)C)[C@@H]2S1	3.3
C#CO/N=C/[C@]1(SCP(C)C)NC[C@H]2CC[C@@](Cl)(P(C)C)[C@@H]2S1	2.8
C#CO/N=C/[C@]1(SCP(C)C)NC[C@H]2CC[C@@](Cl)(P(C)C)[C@H]2S1	0.0

## C15H16N4O2 (±0.3 kcal/mol)

isomer	relative enthalpy (kcal/mol)
O=C[C@H]1CCC[C@](O)(/N=C\c2cncc3nccnc23)C1	8.6
O=C[C@H]1CCC[C@@](O)(/N=C\c2cncc3nccnc23)C1	8.6
O=C[C@H]1CCC[C@@](O)(/N=C/c2cncc3nccnc23)C1	1.3
O=C[C@H]1CCC[C@](O)(/N=C/c2cncc3nccnc23)C1	0.0

## C9H14O (±0.5 kcal/mol)

isomer	relative enthalpy (kcal/mol)
C#CC/C=C/OCC(C)C	60.2
C=C(C)/C=C(/CO)C1CC1	47.5
C=CC/C=C(\O)CC1CC1	45.0
C#C[C@H]1CCC[C@H](CC)O1	42.5
CC(=O)[C@]12CCCC[C@H]1C2	12.9
O=C[C@H]1C[C@@H]2CCC[C@H]1C2	0.0

## C17H29ClN2OS2 (±0.3 kcal/mol)

isomer	relative enthalpy (kcal/mol)
C=C[C@H](C[C@H]1[C@@H](Cl)CCCC[C@H]1SC)N1CCCS[C@H]1/C=N\O	4.9
C=C[C@H](C[C@H]1[C@H](SC)CCCC[C@H]1Cl)N1CCCS[C@@H]1/C=N\O	3.4
C=C[C@H](C[C@H]1[C@@H](Cl)CCCC[C@H]1SC)N1CCCS[C@H]1/C=N/O	1.4
C=C[C@H](C[C@H]1[C@H](Cl)CCCC[C@@H]1SC)N1CCCS[C@@H]1/C=N/O	0.0

## C6H11ClS (±0.18 kcal/mol)

isomer	relative enthalpy (kcal/mol)
CS[C@H]1CCC[C@H]1Cl	1.8
CS[C@H]1CCC[C@@H]1Cl	0.0

## C7H11NO4 (±0.5 kcal/mol)

isomer	relative enthalpy (kcal/mol)
CC(=O)CN[C@H](C(=O)O)[C@@H]1CO1	38.7
C=C(C)N[C@H](CC(=O)O)C(=O)O	0.0